Distorted molecules: computed positions (Å) and forces (eV/Å, ±0.009); atoms in the order of the SMILES, hydrogens last

C[C@@H](Cc1ccccc1)OC(=O)CS:

Energy above the relaxed shape: 5.003 eV

atom,x (Å),y (Å),z (Å),Fx (eV/Å),Fy (eV/Å),Fz (eV/Å)
C1,0.000,-2.070,-0.219,4.951,-14.089,1.783
C2,-0.312,-0.939,-0.667,0.851,14.883,-1.748
C3,0.805,0.190,-0.079,0.436,-2.260,-1.374
C4,0.738,0.316,1.377,-3.051,2.993,-1.835
C5,-0.346,1.123,1.823,0.238,-1.638,2.363
C6,-0.505,1.148,3.228,-1.561,2.132,1.462
C7,0.524,0.643,4.013,-1.495,-0.580,3.423
C8,1.576,-0.150,3.518,-1.596,2.000,5.688
C9,1.638,-0.185,2.228,5.438,-3.594,-5.007
O10,-0.229,-0.816,-2.052,-0.395,-0.406,-4.132
C11,-0.879,0.213,-2.789,-0.574,-0.327,4.138
O12,-1.407,1.065,-2.116,-0.238,0.351,-0.876
C13,-0.838,0.196,-4.294,2.691,2.589,2.416
S14,-2.185,0.961,-5.105,-0.866,2.279,1.616
H15,0.078,-2.339,0.838,-0.329,0.902,-0.131
H16,-0.708,-2.778,-0.676,0.287,-0.666,0.308
H17,1.090,-2.384,-0.668,-2.389,0.432,0.979
H18,-1.138,-0.449,-0.277,-2.335,0.402,0.307
H19,0.516,1.081,-0.573,-0.036,1.004,-0.390
H20,1.819,-0.139,-0.415,-0.783,0.161,0.058
H21,-1.110,1.529,1.202,-0.106,0.176,-0.664
H22,-1.422,1.695,3.908,2.565,-1.433,-2.584
H23,0.315,0.754,5.169,0.863,-0.386,-2.361
H24,2.219,-0.551,4.288,0.473,-0.220,-0.598
H25,2.600,-0.714,1.717,-2.378,1.015,1.132
H26,-0.577,-0.761,-4.506,0.176,-2.898,-1.555
H27,0.127,0.787,-4.415,-0.970,-0.554,-0.402
H28,-2.262,2.086,-4.080,0.133,-2.266,-2.015

Bond to hydrogen, length, relaxed length, force on H away from its neighbour:
C1–H15 1.093 1.089 -0.372
C1–H16 1.101 1.088 0.116
C1–H17 1.220 1.090 -2.606
C2–H18 1.037 1.089 2.166
C3–H19 1.059 1.090 1.036
C3–H20 1.118 1.090 -0.775
C5–H21 1.065 1.082 0.530
C6–H22 1.266 1.081 -3.865
C7–H23 1.180 1.080 -2.502
C8–H24 1.080 1.081 -0.063
C9–H25 1.211 1.083 -2.810
C13–H26 1.014 1.086 3.104
C13–H27 1.138 1.090 -1.067
S14–H28 1.524 1.338 -3.035

C=C(C)c1cc(C2CC2)[nH]n1:

Energy above the relaxed shape: 10.806 eV

atom,x (Å),y (Å),z (Å),Fx (eV/Å),Fy (eV/Å),Fz (eV/Å)
C1,1.890,1.144,2.421,13.297,25.906,1.332
C2,1.265,0.279,2.194,-15.682,-26.615,-2.339
C3,1.329,-1.026,3.181,2.562,6.889,2.851
C4,0.277,-0.179,1.212,-2.450,-0.136,-2.196
C5,-0.199,0.797,-0.105,6.560,2.421,7.824
C6,-0.719,-0.139,-0.723,-8.309,-6.547,-6.650
C7,-1.661,0.192,-2.130,7.648,-3.406,2.629
C8,-0.797,1.071,-2.928,-4.980,1.899,-3.280
C9,-0.885,-0.564,-3.386,-3.042,4.692,1.313
N10,-0.964,-1.462,-0.091,8.890,9.993,3.557
N11,-0.390,-1.471,1.230,1.988,4.968,-2.901
H12,2.441,1.646,3.212,0.180,-1.173,-0.044
H13,1.654,2.023,1.535,1.014,-1.503,2.140
H14,1.939,-0.591,4.090,-0.252,-1.131,-1.685
H15,0.486,-1.190,3.708,-3.399,-0.815,0.792
H16,1.743,-1.842,2.803,1.731,-3.305,-1.772
H17,0.322,1.829,-0.199,-1.565,-2.210,-0.254
H18,-2.657,0.217,-1.814,-1.449,0.286,-0.591
H19,0.118,1.656,-2.726,-0.549,-1.069,0.419
H20,-1.662,1.822,-3.407,2.773,-1.732,0.236
H21,-1.500,-0.822,-4.271,0.984,0.289,0.633
H22,0.133,-0.748,-3.222,0.796,-1.555,0.263
H23,-1.579,-2.049,-0.291,-6.746,-6.146,-2.278

Bond to hydrogen, length, relaxed length, force on H away from its neighbour:
C1–H12 1.087 1.081 -0.483
C1–H13 1.270 1.081 -2.721
C3–H14 1.178 1.088 -1.848
C3–H15 1.008 1.089 3.391
C3–H16 0.990 1.088 4.125
C5–H17 1.160 1.075 -2.649
C7–H18 1.045 1.082 1.209
C8–H19 1.105 1.080 -0.944
C8–H20 1.242 1.078 -3.070
C9–H21 1.108 1.079 -1.119
C9–H22 1.047 1.079 1.088
N10–H23 0.873 1.003 9.403